Computed enthalpies of homolysis of CN=CCN (gas phase, 298.15 K, ±0.4 kcal/mol):

bond	radicals formed	enthalpy of homolysis (kcal/mol)
C-N	methyl radical ([CH3]) + [N]=CCN	74.7
C-C	[CH]=NC + [CH2]N	83.1
C-N	[CH2]C=NC + amino radical ([NH2])	74.9
C-H	[CH2]N=CCN + hydrogen atom ([H])	89.6
C-H	CN=[C]CN + hydrogen atom ([H])	96.8
C-H	CN=C[CH]N + hydrogen atom ([H])	76.0
N-H	CN=CC[NH] + hydrogen atom ([H])	100.1